# Computed geometry and vibrations (isolated molecules, Å, at the energy minimum)

## CC(C)/C=C/C=C\C=C\[Si](C)(C)C, C12H22Si

35
C12H22Si
H -5.685 0.736 1.124
H 5.564 -1.429 -0.722
C -2.947 0.881 1.280
C 1.127 0.895 -0.393
H -3.148 -0.659 3.544
C 4.940 -0.589 -0.412
H 2.812 1.971 -0.955
H 2.107 -2.200 -0.165
H -3.353 1.845 1.581
H -5.793 -1.013 0.925
C 0.357 2.043 0.048
H 4.423 0.624 -3.394
H 2.942 -2.921 -1.538
C -0.894 2.012 0.555
C -1.715 0.834 0.751
C -4.081 -0.500 3.006
H 4.455 -1.129 -3.581
Si 3.381 -0.492 -1.440
C -3.828 -0.306 1.511
H -1.317 -0.131 0.458
C 3.847 -0.290 -3.238
H -4.990 -0.028 -0.306
H -4.732 -1.356 3.180
H 2.960 -0.236 -3.870
H -3.313 -1.190 1.126
C 2.373 -2.048 -1.212
H 5.532 0.321 -0.513
C 2.378 0.974 -0.890
H -1.345 2.953 0.851
H 4.703 -0.716 0.645
H 0.850 3.004 -0.040
H 1.451 -2.017 -1.795
C -5.152 -0.146 0.765
H 0.657 -0.079 -0.310
H -4.566 0.383 3.425

Vibrational wavenumbers, cm⁻¹: 18, 29, 40, 64, 109, 110, 149, 153, 164, 173, 173, 178, 194, 204, 218, 228, 262, 275, 276, 341, 356, 381, 439, 482, 503, 608, 650, 676, 701, 702, 740, 754, 781, 792, 850, 863, 864, 865, 872, 890, 932, 964, 969, 975, 1003, 1024, 1028, 1133, 1134, 1177, 1205, 1231, 1270, 1283, 1286, 1286, 1294, 1318, 1346, 1351, 1368, 1400, 1418, 1441, 1458, 1461, 1462, 1470, 1471, 1479, 1494, 1496, 1508, 1516, 1601, 1655, 1694, 3026, 3026, 3027, 3028, 3030, 3034, 3092, 3100, 3106, 3107, 3108, 3110, 3111, 3113, 3114, 3114, 3117, 3119, 3142, 3151, 3162, 3169
Zero-point energy: 191.3 kcal/mol
Entropy at 298.15 K (vibrations below 60 cm^-1 counted as 60): 575.8 J/(mol K)
Rotational constants (GHz): 1.357, 0.195, 0.187

## COCCC(=N)OCCl, C5H10ClNO2

19
C5H10ClNO2
H 0.059 1.747 0.675
H -0.481 0.199 -1.188
O -2.195 0.906 -0.279
H -1.250 -0.913 -0.043
H -3.353 -0.575 -1.152
H -2.573 0.551 -2.285
C 3.114 -0.528 -0.165
C -1.014 0.141 -0.234
Cl 2.822 -2.124 -0.907
H -0.697 0.639 1.826
H 3.770 0.017 -0.831
C -0.153 0.699 0.886
C 1.135 -0.054 1.005
C -3.055 0.466 -1.306
H -3.936 1.099 -1.283
H 3.548 -0.708 0.811
O 1.932 0.210 -0.071
N 1.518 -0.849 1.910
H 0.810 -0.924 2.632

Vibrational wavenumbers, cm⁻¹: 36, 45, 73, 96, 115, 152, 230, 288, 337, 360, 411, 478, 641, 705, 747, 808, 860, 868, 1000, 1027, 1050, 1083, 1097, 1117, 1171, 1185, 1232, 1235, 1299, 1308, 1318, 1356, 1405, 1430, 1483, 1485, 1490, 1501, 1514, 1536, 1727, 2987, 3000, 3035, 3056, 3072, 3124, 3131, 3144, 3206, 3538
Zero-point energy: 98.1 kcal/mol
Entropy at 298.15 K (vibrations below 60 cm^-1 counted as 60): 432.6 J/(mol K)
Rotational constants (GHz): 2.339, 0.600, 0.527